Relaxed molecules: computed positions (nm); atoms in the order of the SMILES, hydrogens last

## O/N=C(/CC(F)F)[C@H]1CO1

N2=C3 Z: O1 and C8 on the same side

17
O/N=C(/CC(F)F)[C@H]1CO1
O 0.0508 0.0702 0.2638
N 0.0439 0.1296 0.1369
C 0.0084 0.0447 0.0482
C -0.0055 0.0951 -0.0920
C 0.1019 0.0419 -0.1840
F 0.2237 0.0859 -0.1432
F 0.0811 0.0915 -0.3089
C -0.0193 -0.0980 0.0786
C -0.1526 -0.1539 0.0531
O -0.0442 -0.1812 -0.0354
H 0.0817 0.1428 0.3184
H 0.0009 0.2037 -0.0917
H -0.1016 0.0650 -0.1338
H 0.1052 -0.0665 -0.1904
H 0.0414 -0.1430 0.1557
H -0.1861 -0.2381 0.1122
H -0.2297 -0.0898 0.0126

## C=CC[C@H](C=C)O/C=C\Cl

C4 [C@H]: H16, C5, O7 anticlockwise seen from C3
C8=C9 Z: O7 and Cl10 on the same side

21
C=CC[C@H](C=C)O/C=C\Cl
C -0.1598 0.2974 0.0045
C -0.1191 0.1847 -0.0539
C 0.0233 0.1389 -0.0558
C 0.0423 0.0043 0.0126
C 0.1853 -0.0396 0.0114
C 0.2564 -0.0626 0.1216
O -0.0394 -0.0884 -0.0607
C -0.0552 -0.2088 -0.0020
C -0.1454 -0.2976 -0.0433
Cl -0.2523 -0.2668 -0.1744
H -0.2638 0.3268 0.0038
H -0.0898 0.3634 0.0541
H -0.1911 0.1201 -0.1028
H 0.0583 0.1286 -0.1589
H 0.0872 0.2121 -0.0062
H 0.0057 0.0097 0.1156
H 0.2298 -0.0519 -0.0867
H 0.3600 -0.0923 0.1168
H 0.2124 -0.0510 0.2199
H 0.0104 -0.2330 0.0809
H -0.1552 -0.3940 0.0036

## CS[C@H]1N[C@@H]1Oc1ccccc1

23
CS[C@H]1N[C@@H]1Oc1ccccc1
C 0.1400 -0.2447 0.3800
S 0.0630 -0.0823 0.3678
C 0.1054 -0.0480 0.1993
N 0.0412 -0.1332 0.0959
C 0.0050 0.0073 0.1080
O 0.0523 0.0976 0.0139
C -0.0207 0.1064 -0.1022
C 0.0123 0.2121 -0.1867
C -0.0554 0.2275 -0.3066
C -0.1560 0.1383 -0.3428
C -0.1879 0.0333 -0.2580
C -0.1205 0.0160 -0.1371
H 0.2483 -0.2373 0.3732
H 0.1013 -0.3089 0.3011
H 0.1130 -0.2858 0.4769
H 0.2076 -0.0177 0.1803
H 0.1058 -0.1431 0.0180
H -0.0964 0.0260 0.1414
H 0.0903 0.2805 -0.1565
H -0.0296 0.3096 -0.3720
H -0.2087 0.1506 -0.4364
H -0.2654 -0.0369 -0.2851
H -0.1449 -0.0671 -0.0726

## CC#CCC(=O)O[C@H](C)CC(C)(C)C

C8 [C@H]: H20, C9, C10 anticlockwise seen from O7

34
CC#CCC(=O)O[C@H](C)CC(C)(C)C
C 0.1942 -0.0282 0.3885
C 0.0599 0.0116 0.3478
C -0.0506 0.0443 0.3124
C -0.1823 0.0859 0.2649
C -0.1790 0.1224 0.1177
O -0.1970 0.2336 0.0750
O -0.1531 0.0149 0.0426
C -0.1451 0.0367 -0.1007
C -0.2851 0.0311 -0.1581
C -0.0547 -0.0721 -0.1559
C 0.0967 -0.0470 -0.1490
C 0.1356 0.0652 -0.2453
C 0.1420 -0.0105 -0.0078
C 0.1670 -0.1755 -0.1923
H 0.1966 -0.1333 0.4169
H 0.2279 0.0308 0.4736
H 0.2645 -0.0134 0.3067
H -0.2541 0.0049 0.2786
H -0.2174 0.1734 0.3193
H -0.1030 0.1360 -0.1162
H -0.3491 0.1049 -0.1101
H -0.2822 0.0522 -0.2649
H -0.3277 -0.0682 -0.1436
H -0.0814 -0.0879 -0.2608
H -0.0791 -0.1648 -0.1032
H 0.1079 0.0399 -0.3478
H 0.0876 0.1596 -0.2193
H 0.2435 0.0815 -0.2427
H 0.1011 0.0852 0.0245
H 0.1108 -0.0858 0.0646
H 0.2509 -0.0027 -0.0050
H 0.1345 -0.2063 -0.2918
H 0.1452 -0.2568 -0.1228
H 0.2751 -0.1612 -0.1950

## C=C/C=C(\C#N)C(=O)F

C3=C4 E: C2 and C7 on opposite sides

13
C=C/C=C(\C#N)C(=O)F
C -0.1341 0.0591 -0.2125
C -0.0414 0.0007 -0.1354
C -0.0327 0.0293 0.0057
C 0.0574 -0.0255 0.0902
C 0.1552 -0.1197 0.0452
N 0.2328 -0.1955 0.0046
C 0.0541 0.0135 0.2328
O -0.0204 0.0902 0.2837
F 0.1485 -0.0496 0.3036
H -0.1409 0.0379 -0.3181
H -0.2051 0.1293 -0.1708
H 0.0295 -0.0694 -0.1775
H -0.1030 0.0997 0.0485

## NC(=O)CCP(=O)(O)O

17
NC(=O)CCP(=O)(O)O
N -0.1436 0.2463 0.0485
C -0.0997 0.1276 0.0017
O -0.1750 0.0515 -0.0578
C 0.0463 0.0981 0.0282
C 0.1019 -0.0191 -0.0521
P 0.0377 -0.1786 0.0034
O 0.0311 -0.1862 0.1494
O -0.0934 -0.2030 -0.0789
O 0.1339 -0.2872 -0.0616
H -0.2418 0.2665 0.0425
H -0.0846 0.3056 0.1036
H 0.1039 0.1885 0.0078
H 0.0560 0.0764 0.1348
H 0.0837 -0.0069 -0.1589
H 0.2098 -0.0232 -0.0372
H -0.1445 -0.1194 -0.0815
H 0.1782 -0.3364 0.0079

## CC(=O)N/C=C/C#N

C5=C6 E: N4 and C7 on opposite sides

14
CC(=O)N/C=C/C#N
C -0.2360 0.0097 -0.1164
C -0.1242 -0.0579 -0.0419
O -0.1291 -0.1727 -0.0044
N -0.0143 0.0225 -0.0162
C 0.0950 -0.0237 0.0537
C 0.2033 0.0509 0.0800
C 0.3133 -0.0032 0.1523
N 0.4042 -0.0450 0.2110
H -0.3131 0.0382 -0.0449
H -0.2034 0.0985 -0.1701
H -0.2791 -0.0615 -0.1861
H -0.0144 0.1169 -0.0503
H 0.0862 -0.1265 0.0857
H 0.2115 0.1536 0.0476

## O=C[C@H](/C=C\Oc1ccccc1)CO

C3 [C@H]: H16, C4, C13 anticlockwise seen from C2
C4=C5 Z: C3 and O6 on the same side

26
O=C[C@H](/C=C\Oc1ccccc1)CO
O -0.2627 -0.1747 0.3319
C -0.2053 -0.1470 0.2291
C -0.1076 -0.0325 0.2145
C 0.0240 -0.0882 0.1687
C 0.0660 -0.0877 0.0423
O -0.0132 -0.0407 -0.0585
C 0.0505 0.0080 -0.1705
C -0.0177 -0.0048 -0.2910
C 0.0397 0.0454 -0.4070
C 0.1643 0.1073 -0.4029
C 0.2308 0.1199 -0.2817
C 0.1741 0.0709 -0.1644
C -0.0937 0.0455 0.3447
O -0.2159 0.1014 0.3873
H -0.2209 -0.2073 0.1380
H -0.1475 0.0325 0.1361
H 0.0883 -0.1348 0.2422
H 0.1617 -0.1280 0.0117
H -0.1139 -0.0538 -0.2920
H -0.0128 0.0354 -0.5008
H 0.2087 0.1459 -0.4935
H 0.3270 0.1689 -0.2774
H 0.2245 0.0832 -0.0696
H -0.0247 0.1283 0.3296
H -0.0515 -0.0202 0.4215
H -0.2723 0.0274 0.4117